# Electron affinities of radicals, calculated (isolated molecules, 298.15 K, ±0.5 kcal/mol)

radical,anion,electron affinity (kcal/mol)
CC(=O)Nc1cccc(C(=O)N[CH]C(N)=O)c1,CC(=O)Nc1cccc(C(=O)N[CH-]C(N)=O)c1,41.2
[CH2]C(=O)Nc1cccc(C(=O)NCC(N)=O)c1,[CH2-]C(=O)Nc1cccc(C(=O)NCC(N)=O)c1,54.5
C#CC1=C[N]C(C=C)=N1,C#Cc1c[n-]c(C=C)n1,64.3
[CH2]C(=O)OC=S,[CH2-]C(=O)OC=S,65.9
[C]#Cc1c[nH]c(C=C)n1,[C-]#Cc1c[nH]c(C=C)n1,67.0
C1=N[N]C2=C1CCSC2,c1n[n-]c2c1CCSC2,68.3
[C]#Cc1ccc2ccccc2c1,[C-]#Cc1ccc2ccccc2c1,75.1
CC(=O)[N]c1cccc(C(=O)NCC(N)=O)c1,CC(=O)[N-]c1cccc(C(=O)NCC(N)=O)c1,76.5
COCC(=O)[N]CCl,COCC(=O)[N-]CCl,78.9
CC(=O)Nc1cccc(C(=O)NCC([NH])=O)c1,CC(=O)Nc1cccc(C(=O)NCC([NH-])=O)c1,81.9
CC(=O)Nc1cccc(C(=O)[N]CC(N)=O)c1,CC(=O)Nc1cccc(C(=O)[N-]CC(N)=O)c1,82.6
N#Cc1cscc1C([O])=O,N#Cc1cscc1C(=O)[O-],93.3